Electron affinities of radicals (calculated, isolated molecules, 298.15 K, ±2 kJ/mol)

{"radical": "CC(=O)NN1CCOC(C[NH])C1", "anion": "CC(=O)NN1CCOC(C[NH-])C1", "electron_affinity_kj_per_mol": 119.8}
{"radical": "[CH2]C(=O)NN1CCOC(N(C)C)C1", "anion": "[CH2-]C(=O)NN1CCOC(N(C)C)C1", "electron_affinity_kj_per_mol": 169.1}
{"radical": "[CH2]C(=O)NN1CCOC(C)C1", "anion": "[CH2-]C(=O)NN1CCOC(C)C1", "electron_affinity_kj_per_mol": 169.7}
{"radical": "[CH2]C(=O)NN1CCOC(CN)C1", "anion": "[CH2-]C(=O)NN1CCOC(CN)C1", "electron_affinity_kj_per_mol": 171.5}
{"radical": "[CH2]C(=O)NN1CCOC(C(C)(C)C)C1", "anion": "[CH2-]C(=O)NN1CCOC(C(C)(C)C)C1", "electron_affinity_kj_per_mol": 173.1}
{"radical": "[CH2]C(=O)NN1CCOC(OC(C)=O)C1", "anion": "[CH2-]C(=O)NN1CCOC(OC(C)=O)C1", "electron_affinity_kj_per_mol": 182.8}
{"radical": "CC(=O)[N]N1CCOC(C)C1", "anion": "CC(=O)[N-]N1CCOC(C)C1", "electron_affinity_kj_per_mol": 184.8}
{"radical": "[CH2]C(=O)NN1CCOC(F)C1", "anion": "[CH2-]C(=O)NN1CCOC(F)C1", "electron_affinity_kj_per_mol": 185.7}
{"radical": "[CH2]C(=O)NN1CCOC(C(C)=O)C1", "anion": "[CH2-]C(=O)NN1CCOC(C(C)=O)C1", "electron_affinity_kj_per_mol": 187.4}
{"radical": "[CH2]C(=O)NN1CCOC(S)C1", "anion": "[CH2-]C(=O)NN1CCOC(S)C1", "electron_affinity_kj_per_mol": 189.4}
{"radical": "[CH2]C(=O)NN1CCOC(Cl)C1", "anion": "[CH2-]C(=O)NN1CCOC(Cl)C1", "electron_affinity_kj_per_mol": 193.2}
{"radical": "CC(=O)[N]N1CCOC(C(C)(C)C)C1", "anion": "CC(=O)[N-]N1CCOC(C(C)(C)C)C1", "electron_affinity_kj_per_mol": 195.7}
{"radical": "CC(=O)[N]N1CCOC(N(C)C)C1", "anion": "CC(=O)[N-]N1CCOC(N(C)C)C1", "electron_affinity_kj_per_mol": 196.6}
{"radical": "CC(=O)[N]N1CCOC(CN)C1", "anion": "CC(=O)[N-]N1CCOC(CN)C1", "electron_affinity_kj_per_mol": 196.8}
{"radical": "[CH2]C(=O)NN1CCOC(C(=O)O)C1", "anion": "[CH2-]C(=O)NN1CCOC(C(=O)O)C1", "electron_affinity_kj_per_mol": 197.2}
{"radical": "[CH2]C(=O)NN1CCOC([N+](=O)[O-])C1", "anion": "[CH2-]C(=O)NN1CCOC([N+](=O)[O-])C1", "electron_affinity_kj_per_mol": 199.9}
{"radical": "CC(=O)[N]N1CCOC(F)C1", "anion": "CC(=O)[N-]N1CCOC(F)C1", "electron_affinity_kj_per_mol": 211.6}
{"radical": "CC(=O)[N]N1CCOC(Cl)C1", "anion": "CC(=O)[N-]N1CCOC(Cl)C1", "electron_affinity_kj_per_mol": 212.2}
{"radical": "CC(=O)[N]N1CCOC(C(C)=O)C1", "anion": "CC(=O)[N-]N1CCOC(C(C)=O)C1", "electron_affinity_kj_per_mol": 212.6}
{"radical": "CC(=O)[N]N1CCOC(S)C1", "anion": "CC(=O)[N-]N1CCOC(S)C1", "electron_affinity_kj_per_mol": 212.7}
{"radical": "[CH2]C(=O)OC1CN(C#N)CCO1", "anion": "[CH2-]C(=O)OC1CN(C#N)CCO1", "electron_affinity_kj_per_mol": 215.9}
{"radical": "[CH2]C(=O)OC1CN(NC(C)=O)CCO1", "anion": "[CH2-]C(=O)OC1CN(NC(C)=O)CCO1", "electron_affinity_kj_per_mol": 216.9}
{"radical": "CC(=O)[N]N1CCOC(OC(C)=O)C1", "anion": "CC(=O)[N-]N1CCOC(OC(C)=O)C1", "electron_affinity_kj_per_mol": 217.4}
{"radical": "[CH2]C(=O)C1CN(NC(C)=O)CCO1", "anion": "[CH2-]C(=O)C1CN(NC(C)=O)CCO1", "electron_affinity_kj_per_mol": 225.9}
{"radical": "CC(=O)[N]N1CCOC([N+](=O)[O-])C1", "anion": "CC(=O)[N-]N1CCOC([N+](=O)[O-])C1", "electron_affinity_kj_per_mol": 238.5}
{"radical": "CC(=O)NN1CCOC([S])C1", "anion": "CC(=O)NN1CCOC([S-])C1", "electron_affinity_kj_per_mol": 267.3}
{"radical": "CC(=O)[N]N1CCOC(C(=O)O)C1", "anion": "CC(=O)[N-]N1CCOC(C(=O)O)C1", "electron_affinity_kj_per_mol": 272.2}
{"radical": "CC(=O)NN1CCOC(C([O])=O)C1", "anion": "CC(=O)NN1CCOC(C(=O)[O-])C1", "electron_affinity_kj_per_mol": 375.1}